# Computed bond lengths and angles (isolated molecules, atoms numbered as in the SMILES, hydrogens last)

## O=C(CC(O)(O)C1CC1)[C@@H]1CCC[C@H]2CCCN[C@@H]21

bond: length (Å)
- O1=C2: 1.219
- C2-C3: 1.517
- C3-C4: 1.527
- C4-O5: 1.416
- C4-O6: 1.397
- C4-C7: 1.508
- C7-C8: 1.503
- C8-C9: 1.505
- C2-C10: 1.514
- C10-C11: 1.538
- C11-C12: 1.525
- C12-C13: 1.524
- C13-C14: 1.525
- C14-C15: 1.526
- C15-C16: 1.525
- C16-C17: 1.526
- C17-N18: 1.459
- N18-C19: 1.458
- C9-C7: 1.498
- C19-C10: 1.528
- C19-C14: 1.536

angle: value (degrees)
- O1-C2-C3: 120.5
- O1-C2-C10: 122.9
- C3-C2-C10: 116.6
- C2-C3-C4: 113.3
- C3-C4-O5: 104.7
- C3-C4-O6: 112.0
- C3-C4-C7: 110.8
- O5-C4-O6: 111.1
- O5-C4-C7: 110.2
- O6-C4-C7: 108.1
- C4-C7-C8: 119.8
- C4-C7-C9: 120.6
- C8-C7-C9: 60.2
- C7-C8-C9: 59.8

## O=C(C[C@@H](O)[C@H](Br)c1cnn[nH]1)n1ncnn1

bond: length (Å)
- O1=C2: 1.199
- C2-C3: 1.500
- C3-C4: 1.521
- C4-O5: 1.414
- C4-C6: 1.522
- C6-Br7: 1.968
- C6-C8: 1.478
- C8:C9: 1.374
- C9:N10: 1.359
- N10:N11: 1.304
- N11:N12: 1.336
- C2-N13: 1.430
- N13:N14: 1.337
- N14:C15: 1.313
- C15:N16: 1.364
- N16:N17: 1.294
- N12:C8: 1.351
- N17:N13: 1.340

angle: value (degrees)
- O1-C2-C3: 126.0
- O1-C2-N13: 119.6
- C3-C2-N13: 114.4
- C2-C3-C4: 110.5
- C3-C4-O5: 111.7
- C3-C4-C6: 112.1
- O5-C4-C6: 108.5
- C4-C6-Br7: 110.7
- C4-C6-C8: 113.5
- Br7-C6-C8: 109.8
- C6-C8-C9: 132.0
- C6-C8-N12: 124.6
- C9-C8-N12: 103.5
- C8-C9-N10: 108.8

## O=C(C[C@@H](O)c1ccc2scnc2n1)N1C[C@@H]1/C=N\O

bond: length (Å)
- O1=C2: 1.218
- C2-C3: 1.509
- C3-C4: 1.525
- C4-O5: 1.413
- C4-C6: 1.520
- C6:C7: 1.407
- C7:C8: 1.380
- C8:C9: 1.395
- C9:S10: 1.723
- S10:C11: 1.739
- C11:N12: 1.292
- N12:C13: 1.383
- C13:N14: 1.337
- C2-N15: 1.385
- N15-C16: 1.451
- C16-C17: 1.504
- C17-C18: 1.474
- C18=N19: 1.275
- N19-O20: 1.403
- N14:C6: 1.326
- C17-N15: 1.449
- C13:C9: 1.403

angle: value (degrees)
- O1-C2-C3: 122.1
- O1-C2-N15: 121.9
- C3-C2-N15: 115.8
- C2-C3-C4: 110.7
- C3-C4-O5: 111.9
- C3-C4-C6: 111.6
- O5-C4-C6: 110.8
- C4-C6-C7: 119.4
- C4-C6-N14: 117.3
- C7-C6-N14: 123.4
- C6-C7-C8: 119.9
- C7-C8-C9: 116.9
- C8-C9-S10: 131.0
- C8-C9-C13: 119.4

## O=C(C[C@@H](O)c1ccc2scnc2n1)N1C[C@H]1/C=N\O

bond: length (Å)
- O1=C2: 1.218
- C2-C3: 1.509
- C3-C4: 1.524
- C4-O5: 1.415
- C4-C6: 1.519
- C6:C7: 1.408
- C7:C8: 1.379
- C8:C9: 1.395
- C9:S10: 1.723
- S10:C11: 1.739
- C11:N12: 1.292
- N12:C13: 1.383
- C13:N14: 1.337
- C2-N15: 1.385
- N15-C16: 1.439
- C16-C17: 1.503
- C17-C18: 1.474
- C18=N19: 1.276
- N19-O20: 1.402
- N14:C6: 1.326
- C17-N15: 1.459
- C13:C9: 1.403

angle: value (degrees)
- O1-C2-C3: 122.2
- O1-C2-N15: 121.8
- C3-C2-N15: 115.8
- C2-C3-C4: 110.8
- C3-C4-O5: 111.9
- C3-C4-C6: 111.9
- O5-C4-C6: 110.5
- C4-C6-C7: 119.0
- C4-C6-N14: 117.6
- C7-C6-N14: 123.4
- C6-C7-C8: 119.9
- C7-C8-C9: 116.9
- C8-C9-S10: 131.0
- C8-C9-C13: 119.4

## O=C(C[C@@H](O)c1ccccc1)[C@@H]1CCCC[C@H]2CCN[C@@H]21

bond: length (Å)
- O1=C2: 1.219
- C2-C3: 1.508
- C3-C4: 1.530
- C4-O5: 1.411
- C4-C6: 1.519
- C6:C7: 1.396
- C7:C8: 1.389
- C8:C9: 1.392
- C9:C10: 1.389
- C10:C11: 1.393
- C2-C12: 1.520
- C12-C13: 1.535
- C13-C14: 1.534
- C14-C15: 1.531
- C15-C16: 1.526
- C16-C17: 1.522
- C17-C18: 1.528
- C18-C19: 1.523
- C19-N20: 1.474
- N20-C21: 1.482
- C11:C6: 1.391
- C21-C12: 1.540
- C21-C17: 1.544

angle: value (degrees)
- O1-C2-C3: 121.8
- O1-C2-C12: 120.9
- C3-C2-C12: 117.3
- C2-C3-C4: 114.4
- C3-C4-O5: 111.1
- C3-C4-C6: 111.6
- O5-C4-C6: 113.5
- C4-C6-C7: 119.2
- C4-C6-C11: 122.0
- C7-C6-C11: 118.8
- C6-C7-C8: 120.8
- C7-C8-C9: 120.0
- C8-C9-C10: 119.5
- C9-C10-C11: 120.3

## O=C(C[C@@H](O)c1ncn[nH]1)c1ccccc1

bond: length (Å)
- O1=C2: 1.221
- C2-C3: 1.512
- C3-C4: 1.520
- C4-O5: 1.415
- C4-C6: 1.491
- C6:N7: 1.320
- N7:C8: 1.362
- C8:N9: 1.320
- N9:N10: 1.352
- C2-C11: 1.488
- C11:C12: 1.397
- C12:C13: 1.386
- C13:C14: 1.393
- C14:C15: 1.390
- C15:C16: 1.390
- N10:C6: 1.338
- C16:C11: 1.396

angle: value (degrees)
- O1-C2-C3: 120.4
- O1-C2-C11: 120.7
- C3-C2-C11: 118.9
- C2-C3-C4: 111.4
- C3-C4-O5: 112.5
- C3-C4-C6: 110.6
- O5-C4-C6: 106.4
- C4-C6-N7: 127.2
- C4-C6-N10: 122.8
- N7-C6-N10: 110.1
- C6-N7-C8: 102.4
- N7-C8-N9: 115.3
- C8-N9-N10: 101.8
- N9-N10-C6: 110.5